## Car of single atoms of H and O, H12O13, calculated

Start (Å):
O (-3.29, 0.04, -0.09); O (-1.39, 0.02, -0.04); H (-0.46, -0.03, -0.01); O (0.71, -0.02, 0.04); H (1.50, 0.02, -0.04); O (2.57, -0.08, 0.11); H (3.39, 0.26, -0.01); O (3.31, 1.21, -0.03); H (2.49, 1.28, -0.01); O (1.69, 1.37, 0.05); H (1.13, 2.36, -0.17); O (0.35, 2.73, 0.05); H (-0.59, 2.69, 0.02); O (-1.46, 2.58, 0.03); H (-1.89, 1.53, 0.05); O (-2.75, 1.32, -0.07); H (-3.16, 0.89, 0.14); O (-1.02, -1.00, 0.13); H (-2.93, -0.93, 0.07); O (-2.41, -1.78, 0.01); H (-1.55, -1.80, 0.06); O (2.91, -1.10, -0.08); H (1.13, -0.99, -0.12); O (1.51, -1.85, 0.09); H (2.49, -1.82, 0.05)

Relaxed: 2 H2O2, 3 H2O, 2 O2 and 2 HO
Energy released: 79.4 eV, ±2%

Relaxed positions (Å):
O -3.12 1.14 0.04
O -0.42 -0.97 -0.82
H -0.08 0.96 0.69
O 0.59 0.91 1.41
H 1.06 -0.02 1.38
O 5.35 -2.38 1.50
H 4.61 0.67 1.14
O 3.86 0.37 0.62
H 3.16 1.05 0.71
O 1.62 1.85 0.93
H 0.76 2.31 -0.26
O -0.07 2.28 -0.86
H -1.33 2.87 -2.08
O -2.17 3.06 -2.55
H -3.33 1.92 -1.67
O -3.90 1.30 -1.18
H -3.70 1.58 0.67
O -0.87 -0.61 -1.88
H -3.35 -0.84 -0.16
O -3.39 -1.79 -0.30
H -4.04 -1.90 -0.99
O 4.67 -2.94 0.68
H 2.78 -0.83 1.13
O 1.91 -1.20 1.38
H 1.70 -1.89 0.74

Heated to 2200 K, 1.5 ps at each temperature: 3 H2O2, 3 H2O (water) and 2 O2 (oxygen)

---

## Fish of single atoms of Ca and F, Ca8F6

Start (Å):
Ca 6.13 0.06 0.08
Ca 4.10 0.85 0.06
Ca 2.29 1.95 0.02
F -1.36 1.96 0.03
Ca -2.84 0.54 -0.02
F -4.52 -0.96 -0.02
F -6.23 -2.18 -0.03
Ca -6.14 -0.07 0.06
F -6.10 2.10 0.06
Ca -4.62 0.96 -0.00
Ca -1.35 -1.96 -0.04
Ca 0.43 -2.97 0.04
F 2.15 -1.90 0.00
F 4.14 -1.05 0.07

Relaxed: Ca5F4 and Ca3F2
Energy released: 821 kcal/mol, ±2%

Relaxed positions (Å):
Ca (6.26, -3.32, 0.57); Ca (2.74, -3.20, 0.18); Ca (0.15, -0.36, 0.62); F (0.20, 1.78, 0.62); Ca (-1.57, 2.82, 0.10); F (-3.52, 3.15, 1.10); F (-5.13, -0.34, -0.60); Ca (-4.89, 1.61, 0.24); F (-5.82, 3.45, -0.29); Ca (-4.33, 5.01, -0.05); Ca (-3.23, -1.14, -1.19); Ca (-0.56, -3.76, -1.40); F (1.39, -4.44, -0.92); F (4.38, -3.95, 1.33)

Heated to 2200 K, 1.5 ps at each temperature: Ca6F6 and 2 Ca

---

## Snake of single atoms of Br and K, K7Br5

Start (Å):
K -0.04 -0.05 -0.02
Br 1.87 3.03 -0.07
Br 4.63 4.66 -0.03
Br 7.30 2.49 0.12
K 9.23 -0.43 -0.06
K 11.14 -3.36 -0.08
Br 14.12 -4.72 -0.06
K 16.50 -2.13 0.01
Br 18.23 1.03 -0.05
K 20.51 3.78 -0.02
K 23.54 4.28 -0.12
K 25.75 1.52 0.01

Relaxed: K7Br5
Energy released: 11.5 eV, ±2%

---

## Star of single atoms of Be, Be21

Start (Å):
Be (-0.04, 5.85, -0.05); Be (-0.39, 4.40, 0.01); Be (-1.04, 2.55, -0.05); Be (-1.61, 1.02, 0.03); Be (-2.28, -0.53, -0.06); Be (-2.62, -2.19, -0.06); Be (-3.13, -3.99, -0.10); Be (-1.56, -3.40, 0.02); Be (-0.13, -2.53, 0.06); Be (1.25, -1.35, -0.02); Be (2.58, -0.43, -0.10); Be (3.97, 0.55, -0.04); Be (5.39, 1.59, -0.04); Be (2.70, 1.89, -0.08); Be (0.77, 1.81, -0.00); Be (-2.47, 1.82, -0.05); Be (-4.26, 1.90, -0.10); Be (-4.03, 0.56, 0.05); Be (1.43, -3.44, 0.03); Be (2.91, -4.46, -0.19); Be (2.68, -2.28, 0.01)

Relaxed: Be21
Energy released: 911 kcal/mol, ±2%

Relaxed positions (Å):
Be 0.42 1.37 -2.24
Be 0.30 2.98 -1.02
Be -1.25 1.53 -1.04
Be 0.76 0.18 -0.57
Be -0.29 -1.72 -0.61
Be -2.96 -1.47 0.54
Be -2.27 -1.96 -1.26
Be -1.48 -2.93 0.53
Be -1.34 -1.46 1.87
Be 0.40 -0.12 1.63
Be 1.95 1.21 1.19
Be 2.92 0.06 -0.15
Be 2.06 1.87 -0.93
Be 1.59 3.13 0.56
Be -0.07 1.79 0.70
Be -1.00 -0.30 -1.93
Be -1.40 0.10 0.51
Be -2.83 -0.04 -1.01
Be 0.52 -2.22 1.26
Be 1.84 -1.73 -0.27
Be 2.26 -0.94 1.50

Heated to 2200 K, 1.5 ps at each temperature: Be20 and Be